A distorted molecule, calculated positions (Å) and forces (kcal/mol/Å, ±0.2). Atoms in the order of the SMILES, hydrogens last

# C#C[C@H]1C=CCC[C@H]1SC

Energy above the relaxed shape: 20.3 kcal/mol

atom x y z Fx Fy Fz
C1 -0.376 2.932 0.389 16.1 -51.5 -10.8
C2 0.030 1.809 0.135 -18.4 59.8 10.0
C3 0.633 0.554 -0.150 22.9 -55.4 28.0
C4 1.588 0.122 1.024 13.8 71.3 -63.6
C5 1.265 -0.767 1.894 15.6 -60.3 40.9
C6 0.046 -1.603 1.824 -48.1 12.1 -7.9
C7 -1.059 -0.961 0.859 62.7 -56.3 15.3
C8 -0.365 -0.611 -0.412 -27.6 66.1 2.6
S9 -1.671 -0.115 -1.587 12.3 -6.2 -3.9
C10 -0.655 0.374 -2.990 102.0 -14.7 66.5
H11 -0.800 3.857 0.608 -7.4 18.7 4.3
H12 1.302 0.618 -0.979 5.8 7.5 -20.5
H13 2.557 0.665 1.023 -18.8 -9.5 6.2
H14 2.001 -1.061 2.660 -8.9 6.0 -7.0
H15 0.224 -2.636 1.483 5.4 8.3 7.0
H16 -0.378 -1.618 2.831 -2.0 -9.8 -1.6
H17 -1.826 -1.679 0.683 -15.8 -10.6 -0.3
H18 -1.424 -0.120 1.325 -25.1 45.7 21.8
H19 0.163 -1.426 -0.776 23.2 -36.1 -20.5
H20 -0.117 1.349 -2.832 -9.2 -20.6 5.7
H21 0.153 -0.414 -3.262 -35.7 27.0 9.2
H22 -1.267 0.555 -3.745 -62.9 8.6 -81.4